Conformers (calculated, isolated molecules, atoms numbered as in the SMILES, hydrogens last, ±0.1 kcal/mol)

**CCO[C@H]1N[C@H]([C@H](O)c2ncc(Cl)[nH]2)[C@H]1O**

conformer: shape | ΔE (kcal/mol)
1: C1-C2-O3-C4 177°; C2-O3-C4-N5 175°; N5-C6-C7-O8 -36°; C6-C7-O8-H26 30°; C6-C7-C9-N10 -13°; hydrogen bond O8-H···N5 2.09 Å; hydrogen bond O16-H···N10 2.09 Å | 0.00
2: C1-C2-O3-C4 -177°; C2-O3-C4-N5 72°; N5-C6-C7-O8 -50°; C6-C7-O8-H26 -171°; C6-C7-C9-N10 -168°; hydrogen bond N14-H···O16 1.97 Å; hydrogen bond O16-H···O3 2.13 Å | 0.13
3: C1-C2-O3-C4 -87°; C2-O3-C4-N5 177°; N5-C6-C7-O8 -36°; C6-C7-O8-H26 30°; C6-C7-C9-N10 -13°; hydrogen bond O8-H···N5 2.09 Å; hydrogen bond O16-H···N10 2.09 Å | 1.42
4: C1-C2-O3-C4 -107°; C2-O3-C4-N5 66°; N5-C6-C7-O8 -51°; C6-C7-O8-H26 -173°; C6-C7-C9-N10 -166°; hydrogen bond N14-H···O16 1.96 Å; hydrogen bond O16-H···O3 2.13 Å | 1.71

**CCO[C@H]1N[C@H]([C@H](O)c2ncc(Cl)[nH]2)[C@@H]1O**

1: C1-C2-O3-C4 72°; C2-O3-C4-N5 162°; N5-C6-C7-O8 59°; C6-C7-O8-H26 -42°; C6-C7-C9-N10 -52°; hydrogen bond O8-H···N5 2.19 Å; hydrogen bond O16-H···N10 1.81 Å | 0.00
2: C1-C2-O3-C4 180°; C2-O3-C4-N5 71°; N5-C6-C7-O8 -52°; C6-C7-O8-H26 -57°; C6-C7-C9-N10 42°; hydrogen bond O8-H···O16 1.97 Å; hydrogen bond O16-H···N10 1.93 Å | 0.23
3: C1-C2-O3-C4 179°; C2-O3-C4-N5 72°; N5-C6-C7-O8 -174°; C6-C7-O8-H26 62°; C6-C7-C9-N10 -65°; hydrogen bond O8-H···O16 2.08 Å | 0.79
4: C1-C2-O3-C4 163°; C2-O3-C4-N5 -57°; N5-C6-C7-O8 -58°; C6-C7-O8-H26 175°; C6-C7-C9-N10 -130°; hydrogen bond N14-H···O16 1.99 Å; hydrogen bond O16-H···O8 2.07 Å | 1.06
5: C1-C2-O3-C4 163°; C2-O3-C4-N5 -52°; N5-C6-C7-O8 -174°; C6-C7-O8-H26 62°; C6-C7-C9-N10 -67°; hydrogen bond O8-H···O16 2.08 Å | 1.64

**CCO[C@H]1N[C@H]([C@@H](O)c2ncc(Cl)[nH]2)[C@H]1O**

1: C1-C2-O3-C4 176°; C2-O3-C4-N5 80°; N5-C6-C7-O8 -45°; C6-C7-O8-H26 37°; C6-C7-C9-N10 32°; hydrogen bond O8-H···N5 2.17 Å; hydrogen bond O16-H···O3 2.13 Å | 0.00
2: C1-C2-O3-C4 -179°; C2-O3-C4-N5 176°; N5-C6-C7-O8 67°; C6-C7-O8-H26 -67°; C6-C7-C9-N10 35°; hydrogen bond O16-H···N10 2.09 Å | 0.75
3: C1-C2-O3-C4 85°; C2-O3-C4-N5 87°; N5-C6-C7-O8 68°; C6-C7-O8-H26 149°; C6-C7-C9-N10 -152°; hydrogen bond O8-H···N10 2.19 Å; hydrogen bond N14-H···O16 1.97 Å; hydrogen bond O16-H···O3 2.11 Å | 1.63
4: C1-C2-O3-C4 178°; C2-O3-C4-N5 174°; N5-C6-C7-O8 -170°; C6-C7-O8-H26 141°; C6-C7-C9-N10 -135°; hydrogen bond O8-H···N10 2.09 Å; hydrogen bond N14-H···N5 2.18 Å | 1.92

**CCO[C@H]1N[C@H]([C@@H](O)c2ncc(Cl)[nH]2)[C@@H]1O**

1: C1-C2-O3-C4 70°; C2-O3-C4-N5 162°; N5-C6-C7-O8 60°; C6-C7-O8-H26 -49°; C6-C7-C9-N10 52°; hydrogen bond O16-H···N10 1.93 Å | 0.00
2: C1-C2-O3-C4 179°; C2-O3-C4-N5 79°; N5-C6-C7-O8 -40°; C6-C7-O8-H26 40°; C6-C7-C9-N10 36°; hydrogen bond O8-H···N5 2.06 Å; hydrogen bond O16-H···O8 2.03 Å | 1.77
3: C1-C2-O3-C4 177°; C2-O3-C4-N5 177°; N5-C6-C7-O8 -62°; C6-C7-O8-H26 172°; C6-C7-C9-N10 137°; hydrogen bond N14-H···N5 2.13 Å; hydrogen bond O16-H···O8 1.97 Å | 2.37
4: C1-C2-O3-C4 178°; C2-O3-C4-N5 82°; N5-C6-C7-O8 -167°; C6-C7-O8-H26 54°; C6-C7-C9-N10 -64°; hydrogen bond O8-H···O16 2.12 Å; hydrogen bond O16-H···N10 1.83 Å | 2.60
5: C1-C2-O3-C4 177°; C2-O3-C4-N5 177°; N5-C6-C7-O8 -166°; C6-C7-O8-H26 151°; C6-C7-C9-N10 -139°; hydrogen bond O8-H···N10 2.10 Å; hydrogen bond N14-H···N5 2.17 Å | 2.77